## Calculated conformers (isolated molecules, atoms numbered as in the SMILES, hydrogens last, machine-learned potential, ±0.004 eV)

### CC[C@@H]1C[C@@H](C(=O)Oc2ncon2)C[C@@H](OC)[C@@H]1F

| conformer | shape | ΔE (eV) |
| --- | --- | --- |
| 1 | C1-C2-C3-C4 -65°; C4-C5-C6-O7 -7°; C5-C6-O8-C9 179°; C6-O8-C9-N10 -83°; C14-C15-O16-C17 -167°; C2 on C3 equatorial; C6 on C5 axial; O16 on C15 axial; F19 on C18 axial | 0.000 |
| 2 | C1-C2-C3-C4 -64°; C4-C5-C6-O7 -177°; C5-C6-O8-C9 179°; C6-O8-C9-N10 85°; C14-C15-O16-C17 -171°; C2 on C3 equatorial; C6 on C5 axial; O16 on C15 axial; F19 on C18 axial | 0.055 |
| 3 | C1-C2-C3-C4 -64°; C4-C5-C6-O7 112°; C5-C6-O8-C9 -177°; C6-O8-C9-N10 79°; C14-C15-O16-C17 -150°; C2 on C3 axial; C6 on C5 equatorial; O16 on C15 equatorial; F19 on C18 equatorial | 0.096 |
| 4 | C1-C2-C3-C4 -62°; C4-C5-C6-O7 109°; C5-C6-O8-C9 174°; C6-O8-C9-N10 -75°; C14-C15-O16-C17 -80°; C2 on C3 axial; C6 on C5 equatorial; O16 on C15 equatorial; F19 on C18 equatorial | 0.115 |
| 5 | C1-C2-C3-C4 -63°; C4-C5-C6-O7 114°; C5-C6-O8-C9 -177°; C6-O8-C9-N10 80°; C14-C15-O16-C17 -80°; C2 on C3 axial; C6 on C5 equatorial; O16 on C15 equatorial; F19 on C18 equatorial | 0.119 |

### CC[C@@H]1C[C@@H](C(=O)Oc2ncon2)C[C@H](OC)[C@@H]1F

| conformer | shape | ΔE (eV) |
| --- | --- | --- |
| 1 | C1-C2-C3-C4 -175°; C4-C5-C6-O7 128°; C5-C6-O8-C9 174°; C6-O8-C9-N10 -74°; C14-C15-O16-C17 77°; C2 on C3 equatorial; C6 on C5 axial; O16 on C15 equatorial; F19 on C18 axial | 0.000 |
| 2 | C1-C2-C3-C4 -177°; C4-C5-C6-O7 123°; C5-C6-O8-C9 -179°; C6-O8-C9-N10 80°; C14-C15-O16-C17 79°; C2 on C3 equatorial; C6 on C5 axial; O16 on C15 equatorial; F19 on C18 axial | 0.007 |
| 3 | C1-C2-C3-C4 -64°; C4-C5-C6-O7 129°; C5-C6-O8-C9 -176°; C6-O8-C9-N10 81°; C14-C15-O16-C17 73°; C2 on C3 equatorial; C6 on C5 axial; O16 on C15 equatorial; F19 on C18 axial | 0.011 |
| 4 | C1-C2-C3-C4 -73°; C4-C5-C6-O7 105°; C5-C6-O8-C9 173°; C6-O8-C9-N10 -78°; C14-C15-O16-C17 87°; C2 on C3 axial; C6 on C5 equatorial; O16 on C15 axial; F19 on C18 equatorial | 0.086 |
| 5 | C1-C2-C3-C4 -73°; C4-C5-C6-O7 16°; C5-C6-O8-C9 -172°; C6-O8-C9-N10 78°; C14-C15-O16-C17 83°; C2 on C3 axial; C6 on C5 equatorial; O16 on C15 axial; F19 on C18 equatorial | 0.093 |

### C[S@@](=O)CC(=O)F

| conformer | shape | ΔE (eV) |
| --- | --- | --- |
| 1 | C1-S2-C4-C5 71°; S2-C4-C5-O6 -10° | 0.000 |
| 2 | C1-S2-C4-C5 -65°; S2-C4-C5-O6 84° | 0.005 |
| 3 | C1-S2-C4-C5 -174°; S2-C4-C5-O6 124° | 0.049 |